## Reaction thermochemistry, calculated (gas phase, 298.15 K, ±3 kJ/mol)

| reaction | type | reaction enthalpy (kJ/mol) |
| --- | --- | --- |
| OB(OC(F)F)C1CC(Cl)C1 + [H][H] ⇌ CC(Cl)CCB(O)OC(F)F | opening of the four-membered ring with hydrogen | -147.6 |
| OB(OC(F)F)C1CC(Cl)C1 + O ⇌ OB(OC(F)F)C1CC(O)C1 + Cl | exchange of chlorine for hydroxyl | 27.8 |